## Bond strengths of CC(=O)Cc1nccc(-c2ccc(C#N)cc2)n1 (computed, gas phase, 298.15 K, machine-learned potential, ±3 kJ/mol)

bond	radicals formed	bond dissociation enthalpy (kJ/mol)
C-C	acetyl radical, C[C]=O + [CH2]c1nccc(-c2ccc(C#N)cc2)n1	308.1
C-C	methyl radical, [CH3] + N#Cc1ccc(-c2ccnc(C[C]=O)n2)cc1	355.4
C-H	CC(=O)[CH]c1nccc(-c2ccc(C#N)cc2)n1 + hydrogen atom, [H]	381.0
C-C	[CH2]C(C)=O + N#Cc1ccc(-c2ccn[c]n2)cc1	402.1
C-H	[CH2]C(=O)Cc1nccc(-c2ccc(C#N)cc2)n1 + hydrogen atom, [H]	404.0
C-H	CC(=O)Cc1n[c]cc(-c2ccc(C#N)cc2)n1 + hydrogen atom, [H]	448.1
C-H	CC(=O)Cc1nccc(-c2[c]cc(C#N)cc2)n1 + hydrogen atom, [H]	470.4
C-H	CC(=O)Cc1nc[c]c(-c2ccc(C#N)cc2)n1 + hydrogen atom, [H]	474.2
C-C	CC(=O)Cc1n[c]ccn1 + N#Cc1cc[c]cc1	478.8
C-H	CC(=O)Cc1nccc(-c2c[c]c(C#N)cc2)n1 + hydrogen atom, [H]	479.0
C-C	CC(=O)Cc1nccc(-c2cc[c]cc2)n1 + [C]#N	558.8